**Computed proton affinities (isolated molecules, 298.15 K, ±0.5 kcal/mol)**

**CC(=O)Nc1cc2ccc(S)cc2o1**

ion formed,atom,proton affinity (kcal/mol)
CC(=[OH+])Nc1cc2ccc(S)cc2o1,O,211.3
CC(=O)Nc1cc2ccc([SH2+])cc2o1,S,195.5

**C#CCN=CCCC**

ion formed,atom,proton affinity (kcal/mol)
C#CC[NH+]=CCCC,N,224.3

**COCCCCC(C)(C)C**

ion formed,atom,proton affinity (kcal/mol)
C[OH+]CCCCC(C)(C)C,O,199.2

**CC(C)(C)c1cc(Br)oc1C(N)=O**

ion formed,atom,proton affinity (kcal/mol)
CC(C)(C)c1cc(Br)oc1C(N)=[OH+],O,213.4

**CC(C)c1cccc(NC(=O)CC#N)c1**

ion formed,atom,proton affinity (kcal/mol)
CC(C)c1cccc(NC(=[OH+])CC#N)c1,O,203.4
CC(C)c1cccc(NC(=O)CC#[NH+])c1,N,188.7

**CC(=O)Nc1cocc1C(C)(C)C**

ion formed,atom,proton affinity (kcal/mol)
CC(=[OH+])Nc1cocc1C(C)(C)C,O,213.4

**NCCC(=O)CBr**

ion formed,atom,proton affinity (kcal/mol)
[NH3+]CCC(=O)CBr,N,222.5
NCCC(=[OH+])CBr,O,200.4

**CSN1CC(CN)CC1=O**

ion formed,atom,proton affinity (kcal/mol)
CSN1CC(CN)CC1=[OH+],O,221.6
CSN1CC(C[NH3+])CC1=O,N,218.2
C[SH+]N1CC(CN)CC1=O,S,203.5

**CC(=O)OCBr**

ion formed,atom,proton affinity (kcal/mol)
CC(=[OH+])OCBr,O,191.6

**CS(=O)C(Cl)CCCl**

ion formed,atom,proton affinity (kcal/mol)
CS(=[OH+])C(Cl)CCCl,O,210.6

**NC(=O)c1csc(CO)n1**

ion formed,atom,proton affinity (kcal/mol)
NC(=O)c1csc(CO)[nH+]1,N,218.6
NC(=[OH+])c1csc(CO)n1,O,212.8